# Geometry of CC(=O)C/C=C/NC(C)=O, C7H11NO2 (calculated, gas phase, Å, at the energy minimum)

Rotational constants (GHz): 4.202, 0.431, 0.409

21
CC(=O)C/C=C/NC(C)=O C7H11NO2
N 0.69 1.05 1.49
H 0.07 -0.91 1.19
C -0.83 -0.81 -2.65
H 1.34 2.22 4.23
H 2.04 2.81 2.71
H -0.71 -2.90 -3.04
H -2.32 -2.24 -3.25
O -0.19 0.07 -3.16
C 0.03 0.07 0.74
C 1.94 1.95 3.36
H -2.36 -0.57 -1.23
C -1.28 -0.74 -1.20
H -1.15 -1.72 -0.74
C 1.30 0.77 2.68
H -1.06 -1.91 -4.47
O 1.30 -0.35 3.16
C -0.59 0.32 -0.42
H -0.59 1.32 -0.84
H 0.72 1.99 1.13
H 2.92 1.65 3.72
C -1.26 -2.04 -3.41